Bond dissociation enthalpy by substituent (computed, isolated molecules, 298.15 K, machine-learned potential, ±0.02 eV):

| substituent | molecule | product | bond dissociation enthalpy (eV) |
| --- | --- | --- | --- |
| carboxy | CC(=O)OCC(=O)Nc1cccc(C(=O)O)c1 | [CH2]OC(C)=O + O=[C]Nc1cccc(C(=O)O)c1 | 3.753 |
| methylthio | CSc1cccc(NC(=O)COC(C)=O)c1 | CSc1cccc(N[C]=O)c1 + [CH2]OC(C)=O | 3.742 |
| isopropyl | CC(=O)OCC(=O)Nc1cccc(C(C)C)c1 | [CH2]OC(C)=O + CC(C)c1cccc(N[C]=O)c1 | 3.727 |
| amino | CC(=O)OCC(=O)Nc1cccc(N)c1 | [CH2]OC(C)=O + Nc1cccc(N[C]=O)c1 | 3.730 |
| carbamoyl | CC(=O)OCC(=O)Nc1cccc(C(N)=O)c1 | [CH2]OC(C)=O + NC(=O)c1cccc(N[C]=O)c1 | 3.756 |
| aminomethyl | CC(=O)OCC(=O)Nc1cccc(CN)c1 | [CH2]OC(C)=O + NCc1cccc(N[C]=O)c1 | 3.730 |
| H | CC(=O)OCC(=O)Nc1ccccc1 | [CH2]OC(C)=O + O=[C]Nc1ccccc1 | 3.731 |
| cyclopropyl | CC(=O)OCC(=O)Nc1cccc(C2CC2)c1 | [CH2]OC(C)=O + O=[C]Nc1cccc(C2CC2)c1 | 3.712 |

| substituent | molecule | product | bond dissociation enthalpy (eV) |
| --- | --- | --- | --- |
| phenyl | CC(=O)C1=CC(c2ccccc2)C1 | CC(=O)C1=[C]C(c2ccccc2)C1 + [H] | 4.825 |
| acetyl | CC(=O)C1=CC(C(C)=O)C1 | CC(=O)C1=[C]C(C(C)=O)C1 + [H] | 4.850 |
| dihydroxyboryl | CC(=O)C1=CC(B(O)O)C1 | CC(=O)C1=[C]C(B(O)O)C1 + [H] | 4.798 |
| carboxymethyl | CC(=O)C1=CC(CC(=O)O)C1 | CC(=O)C1=[C]C(CC(=O)O)C1 + [H] | 4.844 |
| acetamido | CC(=O)NC1C=C(C(C)=O)C1 | CC(=O)NC1[C]=C(C(C)=O)C1 + [H] | 4.830 |
| H | CC(=O)C1=CCC1 | CC(=O)C1=[C]CC1 + [H] | 4.824 |

| substituent | molecule | product | bond dissociation enthalpy (eV) |
| --- | --- | --- | --- |
| 4-methylphenyl | Cc1ccc(C#CCCO)cc1 | Cc1ccc(C#C[CH]CO)cc1 + [H] | 3.791 |
| hydroxymethyl | OCC#CCCO | OCC#C[CH]CO + [H] | 3.929 |
| chloromethyl | OCCC#CCCl | OC[CH]C#CCCl + [H] | 3.920 |
| H | C#CCCO ((2-hydroxyethyl)acetylene) | C#C[CH]CO + [H] | 3.934 |
| fluoromethyl | OCCC#CCF | OC[CH]C#CCF + [H] | 3.929 |
| methoxycarbonyl | COC(=O)C#CCCO | COC(=O)C#C[CH]CO + [H] | 3.891 |